Geometry and vibrations, computed (isolated molecules, Å, at the energy minimum):

**C=C[C@@]1(NO)C[C@@H]1C(=O)[C@@H]1CCN1C, C10H16N2O2**

30
C=C[C@@]1(NO)C[C@@H]1C(=O)[C@@H]1CCN1C C10H16N2O2
C 1.5862 0.7213 0.1526
H -2.8706 1.3470 -1.1635
C -1.9327 0.9901 -1.5601
C -1.6141 -0.4520 -1.3841
H 3.0383 -0.9930 0.0044
N 1.1447 0.8098 1.5528
C 0.5468 0.8589 -0.9322
O -0.0119 -2.0254 -1.9720
C 1.3190 2.0846 2.2109
H 0.6549 2.8229 1.7615
H -1.8383 -1.1762 1.2889
H 2.3516 2.4543 2.1349
O 0.8940 1.0907 -2.0785
C 2.0876 -0.7140 0.4448
H -0.3865 -0.3952 -2.9593
H 1.6899 -0.9728 2.6664
C 2.0709 -0.2789 1.9192
H -3.3077 -1.8033 -1.3325
H -1.5776 1.4642 -2.4656
H 2.4200 1.3951 -0.0806
C -0.8612 0.6119 -0.5655
H 3.0486 0.1037 2.2372
H -0.3108 -2.8590 -2.3416
H 1.3299 -1.4565 0.2102
H -1.0833 0.6562 0.4878
C -2.5730 -1.3405 -0.6822
N -0.9730 -1.0858 -2.4973
H 1.0607 1.9916 3.2648
H -3.3242 -2.2504 1.0552
C -2.5782 -1.5996 0.6234

Frequencies (harmonic, cm-1): 18, 58, 65, 94, 108, 138, 158, 192, 220, 234, 257, 269, 284, 319, 349, 368, 432, 482, 515, 532, 589, 650, 683, 707, 769, 782, 837, 877, 896, 902, 949, 963, 972, 977, 994, 1010, 1014, 1029, 1074, 1076, 1086, 1102, 1130, 1135, 1172, 1192, 1210, 1234, 1253, 1255, 1282, 1288, 1313, 1325, 1334, 1359, 1370, 1415, 1452, 1461, 1480, 1496, 1498, 1507, 1527, 1537, 1696, 1728, 2957, 2987, 2999, 3073, 3092, 3105, 3117, 3136, 3147, 3156, 3172, 3226, 3240, 3242, 3468, 3834
Zero-point energy: 667.7 kJ/mol
Entropy at 298.15 K (vibrations below 60 cm^-1 counted as 60): 502.9 J/(mol K)
Rotational constants (GHz): 1.013, 0.500, 0.472

**C=C[C@@]1(NO)C[C@H]1C(=O)[C@@H]1CCN1C, C10H16N2O2**

30
C=C[C@@]1(NO)C[C@H]1C(=O)[C@@H]1CCN1C C10H16N2O2
H -0.1905 0.1764 1.5885
H 1.7640 1.7967 -1.3591
H -3.3367 -1.7999 1.0706
H -1.5442 -2.0822 -1.9582
C 2.8539 0.0170 -1.5697
H -2.9773 0.6848 1.2646
O -0.6600 2.3169 -0.8148
C -1.0172 -2.0495 -0.9939
H 3.1438 0.2229 -2.5891
C 2.0994 0.8806 -0.8907
H 4.1785 -0.5112 1.2055
C 0.1988 0.9001 0.8869
H -1.0248 -3.0479 -0.5592
N -1.6231 -1.1140 -0.0734
H 1.5375 1.8674 2.3666
N 2.2806 -0.4427 1.1735
H 1.2488 2.8277 0.8271
C 1.2543 1.8688 1.3250
H 0.0192 -1.7618 -1.1722
C -1.8098 0.2628 -0.5481
C 1.6690 0.6796 0.5109
H 3.1869 -0.9089 -1.1221
H 1.7405 -0.6672 2.0004
C -0.7366 1.2684 -0.2069
H -3.9700 0.8161 -0.2111
H -3.6192 -1.6072 -0.6827
H -2.0061 0.3262 -1.6263
O 3.5413 -0.0077 1.7169
C -3.0700 -1.2240 0.1866
C -3.1310 0.3117 0.2546

Frequencies (harmonic, cm-1): 23, 29, 73, 95, 113, 130, 169, 184, 210, 236, 252, 275, 292, 310, 327, 362, 401, 476, 499, 524, 580, 668, 676, 734, 765, 782, 828, 871, 898, 910, 937, 957, 964, 974, 986, 1013, 1025, 1029, 1038, 1069, 1080, 1083, 1120, 1136, 1174, 1195, 1214, 1236, 1249, 1254, 1259, 1281, 1325, 1326, 1342, 1360, 1365, 1434, 1454, 1454, 1480, 1492, 1498, 1506, 1506, 1527, 1688, 1751, 2957, 2985, 2993, 3073, 3087, 3098, 3118, 3145, 3154, 3165, 3185, 3186, 3244, 3248, 3514, 3830
Zero-point energy: 666.6 kJ/mol
Entropy at 298.15 K (vibrations below 60 cm^-1 counted as 60): 504.1 J/(mol K)
Rotational constants (GHz): 1.100, 0.449, 0.415

**C=C[C@@]1(NO)SCC[C@@]1(/C=C/c1ncnc2nncnc12)/C=N/O, C14H15N7O2S**

39
C=C[C@@]1(NO)SCC[C@@]1(/C=C/c1ncnc2nncnc12)/C=N/O C14H15N7O2S
H -3.8616 0.1768 -1.4893
C -1.7566 -1.7474 0.5217
H 0.2324 -4.4115 0.0132
H 1.5887 -2.5857 0.7072
N 1.7228 4.6811 1.2970
H 0.5460 -2.2198 2.0916
H -2.7852 -1.9897 -1.4126
C 1.5792 3.1257 -0.5434
C 0.5574 -2.5356 1.0520
H 2.4165 3.7362 -3.5998
C 0.1508 -0.1133 0.6528
C 0.0177 -1.6887 -1.2503
C 0.7014 0.8132 -0.1414
H -3.1971 -1.1589 1.7987
H 0.9088 0.6331 -1.1864
H 1.6055 -3.1749 -3.2555
N 0.9012 2.4479 1.6275
H -1.7945 -2.5191 2.8457
C -2.6495 -1.2846 -0.6033
N 0.8655 -2.5399 -1.6687
S -1.9036 -3.5797 0.7095
O 0.9382 -2.5115 -3.0664
C -3.2384 -0.0889 -0.6478
H -0.5223 -1.0657 -1.9580
C -0.1197 -3.8942 0.9005
H 1.0996 3.9027 3.0771
H 0.0356 -4.5229 1.7740
N 2.5584 5.1132 -2.0693
H -3.1080 0.6408 0.1379
C 1.0575 2.1404 0.3565
N -2.1923 -1.0346 1.7158
N 2.3860 5.3748 -0.8107
H -0.0356 0.1280 1.6913
C 2.2422 3.8710 -2.5422
C -0.2243 -1.5051 0.2251
N 1.7626 2.8641 -1.8561
C 1.2445 3.7013 2.0242
C 1.8914 4.3828 -0.0133
O -1.6211 -1.5612 2.8952

Frequencies (harmonic, cm-1): 11, 30, 36, 53, 59, 75, 89, 134, 146, 155, 178, 180, 190, 200, 230, 253, 269, 298, 299, 338, 363, 375, 379, 402, 413, 423, 464, 470, 500, 511, 529, 540, 570, 583, 606, 607, 619, 647, 680, 710, 713, 748, 800, 833, 852, 862, 868, 881, 898, 929, 960, 963, 968, 981, 986, 996, 1011, 1012, 1022, 1025, 1036, 1048, 1070, 1079, 1129, 1140, 1152, 1182, 1199, 1204, 1224, 1260, 1283, 1294, 1302, 1325, 1329, 1331, 1335, 1365, 1388, 1407, 1422, 1444, 1445, 1458, 1481, 1486, 1494, 1499, 1552, 1586, 1610, 1670, 1687, 1699, 3080, 3086, 3132, 3134, 3150, 3156, 3182, 3192, 3195, 3207, 3213, 3252, 3470, 3561, 3841
Zero-point energy: 773.9 kJ/mol
Entropy at 298.15 K (vibrations below 60 cm^-1 counted as 60): 637.0 J/(mol K)
Rotational constants (GHz): 0.418, 0.124, 0.110